Computed reaction enthalpies from bond strengths (isolated molecules, 298.15 K, bond dissociation enthalpies in kJ/mol, machine-learned potential, ±2 kJ/mol)

C#CC1CN(C(N)=O)CCO1 + OO → C#CC1CN(O)CCO1 + NC(=O)O: ΔH -139.0 kJ/mol
  broken: N-C in C#CC1CN(C(N)=O)CCO1 371.4, O-O in OO 209.5
  formed: N-O in C#CC1CN(O)CCO1 262.8, C-O in NC(=O)O 457.1

C#CC1CN(CC)CCO1 + CCl → C#CC1CN(C)CCO1 + CCCl: ΔH -4.9 kJ/mol
  broken: N-C in C#CC1CN(CC)CCO1 337.3, C-Cl in CCl 349.7
  formed: N-C in C#CC1CN(C)CCO1 337.7, C-Cl in CCCl 354.2

C#CC1CN(CN)CCO1 + Cl → NCN1CCOC(Cl)C1 + C#C: ΔH 22.6 kJ/mol
  broken: C-C in C#CC1CN(CN)CCO1 502.2, Cl-H in Cl 431.1
  formed: C-Cl in NCN1CCOC(Cl)C1 353.5, C-H in C#C 557.2